Conformers (calculated, isolated molecules, atoms numbered as in the SMILES, hydrogens last, ±0.1 kcal/mol)

FC(F)(F)O[C@@H]1NCC[C@@H]1Nc1ccoc1:

| conformer | shape | energy above the lowest (kcal/mol) |
| --- | --- | --- |
| 1 | F1-C2-O5-C6 175°; C2-O5-C6-N7 -92°; C9-C10-N11-C12 174°; C10-N11-C12-C13 166° | 0.00 |
| 2 | F1-C2-O5-C6 175°; C2-O5-C6-N7 -90°; C9-C10-N11-C12 176°; C10-N11-C12-C13 -62° | 0.56 |
| 3 | F1-C2-O5-C6 177°; C2-O5-C6-N7 -90°; C9-C10-N11-C12 62°; C10-N11-C12-C13 49° | 1.44 |
| 4 | F1-C2-O5-C6 54°; C2-O5-C6-N7 -92°; C9-C10-N11-C12 174°; C10-N11-C12-C13 165° | 2.04 |

FC(F)(F)O[C@@H]1NCC[C@H]1Nc1ccoc1:

| conformer | shape | energy above the lowest (kcal/mol) |
| --- | --- | --- |
| 1 | F1-C2-O5-C6 180°; C2-O5-C6-N7 -147°; C9-C10-N11-C12 -176°; C10-N11-C12-C13 -168° | 0.00 |
| 2 | F1-C2-O5-C6 -57°; C2-O5-C6-N7 -138°; C9-C10-N11-C12 -70°; C10-N11-C12-C13 170° | 0.43 |
| 3 | F1-C2-O5-C6 -68°; C2-O5-C6-N7 -91°; C9-C10-N11-C12 -169°; C10-N11-C12-C13 171° | 0.83 |
| 4 | F1-C2-O5-C6 -55°; C2-O5-C6-N7 -152°; C9-C10-N11-C12 70°; C10-N11-C12-C13 175° | 1.73 |
| 5 | F1-C2-O5-C6 -156°; C2-O5-C6-N7 -59°; C9-C10-N11-C12 -178°; C10-N11-C12-C13 -173° | 3.45 |

CN(C)CNC(=O)OC[N+](=O)[O-]:

| conformer | shape | energy above the lowest (kcal/mol) |
| --- | --- | --- |
| 1 | C1-N2-C4-N5 -64°; N2-C4-N5-C6 -94°; C4-N5-C6-O7 -7°; N5-C6-O8-C9 -171°; C6-O8-C9-N10 80° | 0.00 |
| 2 | C1-N2-C4-N5 63°; N2-C4-N5-C6 99°; C4-N5-C6-O7 -2°; N5-C6-O8-C9 -172°; C6-O8-C9-N10 81° | 0.61 |
| 3 | C1-N2-C4-N5 168°; N2-C4-N5-C6 109°; C4-N5-C6-O7 5°; N5-C6-O8-C9 -171°; C6-O8-C9-N10 82° | 1.23 |
| 4 | C1-N2-C4-N5 62°; N2-C4-N5-C6 98°; C4-N5-C6-O7 -175°; N5-C6-O8-C9 -178°; C6-O8-C9-N10 82° | 1.98 |
| 5 | C1-N2-C4-N5 72°; N2-C4-N5-C6 -107°; C4-N5-C6-O7 172°; N5-C6-O8-C9 176°; C6-O8-C9-N10 -80° | 2.35 |

CC(=O)OCNC(=O)OCS(C)(=O)=O:

| conformer | shape | energy above the lowest (kcal/mol) |
| --- | --- | --- |
| 1 | C1-C2-O4-C5 177°; C2-O4-C5-N6 70°; O4-C5-N6-C7 88°; C5-N6-C7-O8 10°; N6-C7-O9-C10 -179° | 0.00 |
| 2 | C1-C2-O4-C5 174°; C2-O4-C5-N6 -68°; O4-C5-N6-C7 -62°; C5-N6-C7-O8 163°; N6-C7-O9-C10 164° | 0.23 |
| 3 | C1-C2-O4-C5 179°; C2-O4-C5-N6 71°; O4-C5-N6-C7 81°; C5-N6-C7-O8 -173°; N6-C7-O9-C10 170° | 2.81 |
| 4 | C1-C2-O4-C5 -178°; C2-O4-C5-N6 178°; O4-C5-N6-C7 -81°; C5-N6-C7-O8 -12°; N6-C7-O9-C10 -179° | 4.35 |

CO[C@@H]1COCC[C@H]1OCC(F)(F)F:

| conformer | shape | energy above the lowest (kcal/mol) |
| --- | --- | --- |
| 1 | C1-O2-C3-C4 -81°; C7-C8-O9-C10 -148°; C8-O9-C10-C11 93°; O9-C10-C11-F12 -61°; O2 on C3 equatorial; O9 on C8 equatorial | 0.00 |
| 2 | C1-O2-C3-C4 -82°; C7-C8-O9-C10 -149°; C8-O9-C10-C11 -177°; O9-C10-C11-F12 62°; O2 on C3 equatorial; O9 on C8 equatorial | 0.75 |
| 3 | C1-O2-C3-C4 -146°; C7-C8-O9-C10 -81°; C8-O9-C10-C11 -95°; O9-C10-C11-F12 62°; O2 on C3 equatorial; O9 on C8 equatorial | 1.22 |
| 4 | C1-O2-C3-C4 -94°; C7-C8-O9-C10 -59°; C8-O9-C10-C11 -72°; O9-C10-C11-F12 -51°; O2 on C3 equatorial; O9 on C8 equatorial | 2.95 |
| 5 | C1-O2-C3-C4 -77°; C7-C8-O9-C10 79°; C8-O9-C10-C11 -166°; O9-C10-C11-F12 -60°; O2 on C3 equatorial; O9 on C8 equatorial | 3.59 |